Computed conformers (gas phase, atoms numbered as in the SMILES, hydrogens last, ±0.1 kcal/mol)

**CSC(=O)CC(=O)O**

conformer  shape                                                                                                  relative energy (kcal/mol)
1          C1-S2-C3-O4 0°; S2-C3-C5-C6 180°; C3-C5-C6-O7 -179°; C5-C6-O8-H14 -1°; hydrogen bond O8-H···O4 1.74 Å  0.00
2          C1-S2-C3-O4 -3°; S2-C3-C5-C6 -96°; C3-C5-C6-O7 7°; C5-C6-O8-H14 -179°                                  0.37
3          C1-S2-C3-O4 2°; S2-C3-C5-C6 -158°; C3-C5-C6-O7 86°; C5-C6-O8-H14 177°                                  0.47
4          C1-S2-C3-O4 -2°; S2-C3-C5-C6 -71°; C3-C5-C6-O7 129°; C5-C6-O8-H14 180°                                 0.70

**CSC(=O)CC(C)(C)C**

conformer  shape                                                relative energy (kcal/mol)
1          C1-S2-C3-O4 1°; S2-C3-C5-C6 111°; C3-C5-C6-C7 -174°  0.00
2          C1-S2-C3-O4 -1°; S2-C3-C5-C6 -114°; C3-C5-C6-C7 53°  0.03
3          C1-S2-C3-O4 0°; S2-C3-C5-C6 180°; C3-C5-C6-C7 62°    0.87

**CSC(=O)CC1CCC1**

conformer  shape                                                 relative energy (kcal/mol)
1          C1-S2-C3-O4 -1°; S2-C3-C5-C6 -114°; C3-C5-C6-C7 175°  0.00
2          C1-S2-C3-O4 -1°; S2-C3-C5-C6 134°; C3-C5-C6-C7 -176°  0.08
3          C1-S2-C3-O4 2°; S2-C3-C5-C6 98°; C3-C5-C6-C7 67°      0.29
4          C1-S2-C3-O4 0°; S2-C3-C5-C6 108°; C3-C5-C6-C7 -50°    0.71
5          C1-S2-C3-O4 2°; S2-C3-C5-C6 -144°; C3-C5-C6-C7 170°   0.88